A distorted molecule, calculated positions (Å) and forces (kJ/mol/Å, ±0.9). Atoms in the order of the SMILES, hydrogens last

## C#C[C@@H]1CO[C@@H](C=[N+]=[N-])C1

Energy above the relaxed shape: 824.8 kJ/mol

18
positions, forces
C -1.055 -2.612 -2.082 -60.6 36.0 -151.3
C -0.913 -1.876 -1.114 -50.7 -354.9 -400.0
C -0.632 -1.129 -0.004 -800.4 -471.0 291.3
C -1.738 0.040 0.052 1694.8 297.9 -657.5
O -0.696 0.895 0.700 -1494.8 323.3 594.3
C 0.400 0.620 0.389 1307.9 891.6 -450.6
C 1.555 1.390 1.322 -236.5 358.2 -426.4
N 1.633 2.820 1.069 372.0 345.5 113.5
N 2.126 4.014 1.020 -369.5 -831.5 12.3
C 0.645 -0.700 0.129 831.3 -181.6 -81.1
H -1.299 -3.005 -3.128 56.8 61.9 234.4
H -0.935 -1.783 0.921 38.6 91.6 -135.2
H -2.490 -0.196 0.409 -1190.0 -312.7 721.7
H -1.882 0.395 -0.955 1.6 47.7 -35.4
H 0.525 1.545 -0.711 72.5 -233.9 125.4
H 1.906 1.061 2.238 52.0 -27.1 172.9
H 1.357 -0.917 -0.727 -117.9 57.9 55.9
H 1.329 -0.989 0.951 -107.1 -99.0 15.4